Conformers (computed, gas phase, atoms numbered as in the SMILES, hydrogens last, machine-learned potential, ±0.1 kcal/mol):

c1nscc1CCC[C@H]1NCN[C@H]2CCCCC[C@H]12

{"conformer": "1", "shape": "C4-C5-C6-C7 -78°; C5-C6-C7-C8 -63°; C6-C7-C8-C9 177°; C7-C8-C9-N10 59°; C8 on C9 equatorial; C14 on C13 equatorial; C18 on C19 equatorial", "delta_e_kcal_per_mol": 0.00}
{"conformer": "2", "shape": "C4-C5-C6-C7 -94°; C5-C6-C7-C8 177°; C6-C7-C8-C9 61°; C7-C8-C9-N10 53°; C8 on C9 equatorial; C14 on C13 equatorial; C18 on C19 equatorial", "delta_e_kcal_per_mol": 0.12}
{"conformer": "3", "shape": "C4-C5-C6-C7 50°; C5-C6-C7-C8 51°; C6-C7-C8-C9 54°; C7-C8-C9-N10 59°; C8 on C9 equatorial; C14 on C13 equatorial; C18 on C19 equatorial", "delta_e_kcal_per_mol": 0.57}
{"conformer": "4", "shape": "C4-C5-C6-C7 -110°; C5-C6-C7-C8 67°; C6-C7-C8-C9 -151°; C7-C8-C9-N10 -60°; C8 on C9 equatorial; C14 on C13 equatorial; C18 on C19 equatorial", "delta_e_kcal_per_mol": 1.27}
{"conformer": "5", "shape": "C4-C5-C6-C7 -5°; C5-C6-C7-C8 -180°; C6-C7-C8-C9 177°; C7-C8-C9-N10 129°; C8 on C9 equatorial; C14 on C13 equatorial; C18 on C19 equatorial", "delta_e_kcal_per_mol": 2.37}

c1nscc1CCC[C@H]1NCN[C@@H]2CCCCC[C@H]21

{"conformer": "1", "shape": "C4-C5-C6-C7 125°; C5-C6-C7-C8 -64°; C6-C7-C8-C9 79°; C7-C8-C9-N10 50°; C8 on C9 axial; C14 on C13 equatorial; C18 on C19 equatorial", "delta_e_kcal_per_mol": 0.00}
{"conformer": "2", "shape": "C4-C5-C6-C7 -80°; C5-C6-C7-C8 -66°; C6-C7-C8-C9 173°; C7-C8-C9-N10 172°", "delta_e_kcal_per_mol": 2.88}
{"conformer": "3", "shape": "C4-C5-C6-C7 66°; C5-C6-C7-C8 62°; C6-C7-C8-C9 -178°; C7-C8-C9-N10 66°", "delta_e_kcal_per_mol": 3.05}
{"conformer": "4", "shape": "C4-C5-C6-C7 93°; C5-C6-C7-C8 179°; C6-C7-C8-C9 -179°; C7-C8-C9-N10 65°", "delta_e_kcal_per_mol": 3.47}

c1nscc1CCC[C@H]1NCN[C@@H]2CCCCC[C@@H]21

{"conformer": "1", "shape": "C4-C5-C6-C7 86°; C5-C6-C7-C8 176°; C6-C7-C8-C9 56°; C7-C8-C9-N10 48°; C8 on C9 axial; C14 on C13 equatorial; C18 on C19 axial", "delta_e_kcal_per_mol": 0.00}
{"conformer": "2", "shape": "C4-C5-C6-C7 -111°; C5-C6-C7-C8 63°; C6-C7-C8-C9 -174°; C7-C8-C9-N10 60°; C8 on C9 axial; C14 on C13 equatorial; C18 on C19 axial", "delta_e_kcal_per_mol": 0.77}
{"conformer": "3", "shape": "C4-C5-C6-C7 -85°; C5-C6-C7-C8 -62°; C6-C7-C8-C9 -60°; C7-C8-C9-N10 171°; C8 on C9 axial; C14 on C13 equatorial; C18 on C19 axial", "delta_e_kcal_per_mol": 1.34}
{"conformer": "4", "shape": "C4-C5-C6-C7 -1°; C5-C6-C7-C8 -180°; C6-C7-C8-C9 -179°; C7-C8-C9-N10 60°; C8 on C9 axial; C14 on C13 equatorial; C18 on C19 axial", "delta_e_kcal_per_mol": 1.49}
{"conformer": "5", "shape": "C4-C5-C6-C7 -107°; C5-C6-C7-C8 177°; C6-C7-C8-C9 -77°; C7-C8-C9-N10 153°; C8 on C9 axial; C14 on C13 equatorial; C18 on C19 axial", "delta_e_kcal_per_mol": 1.60}

COc1ccc(-c2cccc([S@](C)=O)c2)cc1

{"conformer": "1", "shape": "C1-O2-C3-C4 0°; C5-C6-C7-C8 -144°; C10-C11-S12-C13 -78°", "delta_e_kcal_per_mol": 0.00}
{"conformer": "2", "shape": "C1-O2-C3-C4 -180°; C5-C6-C7-C8 -37°; C10-C11-S12-C13 -77°", "delta_e_kcal_per_mol": 0.18}
{"conformer": "3", "shape": "C1-O2-C3-C4 178°; C5-C6-C7-C8 144°; C10-C11-S12-C13 -78°", "delta_e_kcal_per_mol": 0.28}
{"conformer": "4", "shape": "C1-O2-C3-C4 0°; C5-C6-C7-C8 38°; C10-C11-S12-C13 107°", "delta_e_kcal_per_mol": 0.32}
{"conformer": "5", "shape": "C1-O2-C3-C4 180°; C5-C6-C7-C8 38°; C10-C11-S12-C13 108°", "delta_e_kcal_per_mol": 0.36}

O=C(Nc1cccnc1)C1(S(=O)(=O)Nc2c[nH]nn2)CC1

{"conformer": "1", "shape": "O1-C2-N3-C4 15°; C2-N3-C4-C5 -5°; O1-C2-C10-S11 -156°; C2-C10-S11-O12 -45°; C10-S11-N14-C15 -64°; hydrogen bond N3-H···O12 1.91 Å", "delta_e_kcal_per_mol": 0.00}
{"conformer": "2", "shape": "O1-C2-N3-C4 1°; C2-N3-C4-C5 10°; O1-C2-C10-S11 -104°; C2-C10-S11-O12 45°; C10-S11-N14-C15 -60°; hydrogen bond N3-H···N19 2.04 Å", "delta_e_kcal_per_mol": 2.38}
{"conformer": "3", "shape": "O1-C2-N3-C4 11°; C2-N3-C4-C5 158°; O1-C2-C10-S11 -148°; C2-C10-S11-O12 -47°; C10-S11-N14-C15 -59°; hydrogen bond N3-H···O12 1.91 Å", "delta_e_kcal_per_mol": 3.59}
{"conformer": "4", "shape": "O1-C2-N3-C4 -3°; C2-N3-C4-C5 -4°; O1-C2-C10-S11 156°; C2-C10-S11-O12 179°; C10-S11-N14-C15 159°; hydrogen bond N3-H···O13 1.94 Å", "delta_e_kcal_per_mol": 4.12}
{"conformer": "5", "shape": "O1-C2-N3-C4 -3°; C2-N3-C4-C5 0°; O1-C2-C10-S11 157°; C2-C10-S11-O12 57°; C10-S11-N14-C15 80°; hydrogen bond N3-H···O12 1.96 Å", "delta_e_kcal_per_mol": 4.59}

C=Cc1oc(C=O)cc1C(C)=O

{"conformer": "1", "shape": "C1-C2-C3-O4 0°; O4-C5-C6-O7 180°; C8-C9-C10-C11 0°", "delta_e_kcal_per_mol": 0.00}
{"conformer": "2", "shape": "C1-C2-C3-O4 0°; O4-C5-C6-O7 0°; C8-C9-C10-C11 179°", "delta_e_kcal_per_mol": 1.51}
{"conformer": "3", "shape": "C1-C2-C3-O4 0°; O4-C5-C6-O7 180°; C8-C9-C10-C11 -179°", "delta_e_kcal_per_mol": 1.99}
{"conformer": "4", "shape": "C1-C2-C3-O4 178°; O4-C5-C6-O7 -180°; C8-C9-C10-C11 2°", "delta_e_kcal_per_mol": 2.16}
{"conformer": "5", "shape": "C1-C2-C3-O4 -179°; O4-C5-C6-O7 0°; C8-C9-C10-C11 -1°", "delta_e_kcal_per_mol": 2.72}